## Calculated enthalpies of isomers (isolated molecules, 298.15 K)

### C7H9NO2 (±0.009 eV)

isomer	ΔH relative to the lowest isomer listed (eV)
C#CCCC(=O)O/N=C\C	0.026
C#CCCC(=O)O/N=C/C	0.000

### C17H14N4O2S (±0.04 eV)

isomer	ΔH relative to the lowest isomer listed (eV)
Cc1cc(Sc2cccc3nccc([C@H](O)OCC#N)c23)cnn1	1.080
O=S(=O)(CCc1cncc2ccccc12)c1[nH]nc2cccnc12	0.000

### C14H18O (±0.011 eV)

isomer	ΔH relative to the lowest isomer listed (eV)
C=C(/C=C\c1ccc(OC)cc1)C(C)C	0.202
C=C(/C=C/c1ccc(OC)cc1)C(C)C	0.000

### C13H12N2O2 (±0.03 eV)

isomer	ΔH relative to the lowest isomer listed (eV)
N#CC/C=C(\c1ccc([N+](=O)[O-])cc1)C1CC1	5.101
O=C(c1ccc2c(c1)CCCC2)c1cnno1	2.503
C=C[C@H](O/C=C/C(N)=O)c1ccc(C#N)cc1	1.995
Cc1ccc(-c2nccc(CC(=O)O)n2)cc1	0.000